Calculated bonds broken and formed (gas phase, 298.15 K, bond dissociation enthalpies in kcal/mol, ±0.6 kcal/mol)

CC(=O)c1n[nH]c(Br)n1 + C (methane) -> CC(C)=O (acetone) + Brc1ncn[nH]1
Broken: C-C in CC(=O)c1n[nH]c(Br)n1 101.9, C-H in C (methane) 104.7
Formed: C-C in CC(C)=O (acetone) 84.2, C-H in Brc1ncn[nH]1 119.1
ΔH = 206.6 - 203.3 = 3.3 kcal/mol

CC(=O)c1nc(Cl)n(C(=O)NC(C)(C)C)n1 + [H][H] (hydrogen) -> CC(C)(C)NC=O + CC(=O)c1n[nH]c(Cl)n1
Broken: C-N in CC(=O)c1nc(Cl)n(C(=O)NC(C)(C)C)n1 93.4, H-H in [H][H] (hydrogen) 104.1
Formed: C-H in CC(C)(C)NC=O 93.2, N-H in CC(=O)c1n[nH]c(Cl)n1 105.1
ΔH = 197.5 - 198.3 = -0.8 kcal/mol